## Bond dissociation enthalpies (calculated, isolated molecules, 298.15 K, some bonds left out, ±0.02 eV)

### CNC(=O)C(N)N(C)C

bond: radicals formed; bond dissociation enthalpy (eV)
N-H: CNC(=O)C([NH])N(C)C + hydrogen atom, [H]; 4.364
C-N: C[NH] + CN(C)C(N)[C]=O; 4.347
C-N: methyl radical, [CH3] + CN(C)C(N)C([NH])=O; 4.240
C-H: [CH2]N(C)C(N)C(=O)NC + hydrogen atom, [H]; 4.113
C-H: [CH2]NC(=O)C(N)N(C)C + hydrogen atom, [H]; 4.043
C-H: CNC(=O)[C](N)N(C)C + hydrogen atom, [H]; 3.632
C-C: CN[C]=O + CN(C)[CH]N; 3.613
C-N: CNC(=O)[CH]N(C)C + amino radical, [NH2]; 3.463
C-N: C[N]C(N)C(=O)NC + methyl radical, [CH3]; 3.462
C-N: CNC(=O)[CH]N + C[N]C; 2.919

### CNC(=O)C(N)O

N-H: C[N]C(=O)C(N)O + hydrogen atom, [H]; 4.807
O-H: CNC(=O)C(N)[O] + hydrogen atom, [H]; 4.664
C-N: C[NH] + NC(O)[C]=O; 4.483
N-H: CNC(=O)C([NH])O + hydrogen atom, [H]; 4.432
C-N: methyl radical, [CH3] + [NH]C(=O)C(N)O; 4.293
C-H: [CH2]NC(=O)C(N)O + hydrogen atom, [H]; 4.062
C-C: CN[C]=O + N[CH]O; 3.806
C-O: CNC(=O)[CH]N + hydroxyl radical, [OH]; 3.753
C-H: CNC(=O)[C](N)O + hydrogen atom, [H]; 3.695
C-N: CNC(=O)[CH]O + amino radical, [NH2]; 3.485

### CNC(=O)C(N)S

N-H: C[N]C(=O)C(N)S + hydrogen atom, [H]; 4.700
N-H: CNC(=O)C([NH])S + hydrogen atom, [H]; 4.426
C-N: C[NH] + NC(S)[C]=O; 4.319
C-N: methyl radical, [CH3] + [NH]C(=O)C(N)S; 4.240
C-H: [CH2]NC(=O)C(N)S + hydrogen atom, [H]; 4.052
S-H: CNC(=O)C(N)[S] + hydrogen atom, [H]; 3.855
C-H: CNC(=O)[C](N)S + hydrogen atom, [H]; 3.473
C-C: CN[C]=O + N[CH]S; 3.437
C-N: CNC(=O)[CH]S + amino radical, [NH2]; 3.417
C-S: CNC(=O)[CH]N + sulfanyl radical, [SH]; 2.563

### CNC(=O)C(N)S(C)=O

N-H: C[N]C(=O)C(N)S(C)=O + hydrogen atom, [H]; 4.869
C-N: C[NH] + CS(=O)C(N)[C]=O; 4.501
C-H: [CH2]S(=O)C(N)C(=O)NC + hydrogen atom, [H]; 4.444
N-H: CNC(=O)C([NH])S(C)=O + hydrogen atom, [H]; 4.420
C-N: methyl radical, [CH3] + CS(=O)C(N)C([NH])=O; 4.205
C-H: [CH2]NC(=O)C(N)S(C)=O + hydrogen atom, [H]; 4.057
C-N: CNC(=O)[CH]S(C)=O + amino radical, [NH2]; 3.757
C-H: CNC(=O)[C](N)S(C)=O + hydrogen atom, [H]; 3.709
C-C: CN[C]=O + CS(=O)[CH]N; 3.615
C-S: CNC(=O)C(N)[S]=O + methyl radical, [CH3]; 2.491
C-S: CNC(=O)[CH]N + C[S]=O; 1.849

### CNC(=O)C(N)SC

N-H: C[N]C(=O)C(N)SC + hydrogen atom, [H]; 4.671
N-H: CNC(=O)C([NH])SC + hydrogen atom, [H]; 4.412
C-N: C[NH] + CSC(N)[C]=O; 4.305
C-N: methyl radical, [CH3] + CSC(N)C([NH])=O; 4.144
C-H: [CH2]SC(N)C(=O)NC + hydrogen atom, [H]; 4.117
C-H: [CH2]NC(=O)C(N)SC + hydrogen atom, [H]; 4.087
C-H: CNC(=O)[C](N)SC + hydrogen atom, [H]; 3.461
C-C: CN[C]=O + CS[CH]N; 3.458
C-N: CNC(=O)[CH]SC + amino radical, [NH2]; 3.351
C-S: CNC(=O)C(N)[S] + methyl radical, [CH3]; 3.295
C-S: CNC(=O)[CH]N + C[S]; 2.513

### CNC(=O)C(N)[N+](=O)[O-]

N-H: C[N]C(=O)C(N)[N+](=O)[O-] + hydrogen atom, [H]; 4.695
N-H: CNC(=O)C([NH])[N+](=O)[O-] + hydrogen atom, [H]; 4.474
C-N: C[NH] + NC([C]=O)[N+](=O)[O-]; 4.374
C-N: methyl radical, [CH3] + [NH]C(=O)C(N)[N+](=O)[O-]; 4.205
C-H: [CH2]NC(=O)C(N)[N+](=O)[O-] + hydrogen atom, [H]; 4.024
C-N: CNC(=O)[CH][N+](=O)[O-] + amino radical, [NH2]; 3.722
C-H: CNC(=O)[C](N)[N+](=O)[O-] + hydrogen atom, [H]; 3.213
C-C: CN[C]=O + N[CH][N+](=O)[O-]; 3.049
C-N: CNC(=O)[CH]N + O=[N+][O-]; 1.947

### COC(N)C(=O)NCF

N-H: COC(N)C(=O)[N]CF + hydrogen atom, [H]; 4.869
C-F: [CH2]NC(=O)C(N)OC + fluorine atom, [F]; 4.709
C-N: COC(N)C([NH])=O + [CH2]F; 4.497
N-H: COC([NH])C(=O)NCF + hydrogen atom, [H]; 4.365
C-H: COC(N)C(=O)N[CH]F + hydrogen atom, [H]; 4.276
C-N: COC(N)[C]=O + [NH]CF; 4.250
C-H: [CH2]OC(N)C(=O)NCF + hydrogen atom, [H]; 4.237
C-C: CO[CH]N + O=[C]NCF; 3.658
C-O: methyl radical, [CH3] + NC([O])C(=O)NCF; 3.615
C-H: CO[C](N)C(=O)NCF + hydrogen atom, [H]; 3.615
C-N: CO[CH]C(=O)NCF + amino radical, [NH2]; 3.466
C-O: methoxy radical, C[O] + N[CH]C(=O)NCF; 3.132

### COC(N)C(=O)NCS

N-H: COC(N)C(=O)[N]CS + hydrogen atom, [H]; 4.765
N-H: COC([NH])C(=O)NCS + hydrogen atom, [H]; 4.360
C-N: COC(N)[C]=O + [NH]CS; 4.292
C-H: [CH2]OC(N)C(=O)NCS + hydrogen atom, [H]; 4.235
C-N: COC(N)C([NH])=O + [CH2]S; 4.042
C-H: COC(N)C(=O)N[CH]S + hydrogen atom, [H]; 3.976
S-H: COC(N)C(=O)NC[S] + hydrogen atom, [H]; 3.832
C-C: CO[CH]N + O=[C]NCS; 3.677
C-H: CO[C](N)C(=O)NCS + hydrogen atom, [H]; 3.634
C-O: methyl radical, [CH3] + NC([O])C(=O)NCS; 3.618
C-N: CO[CH]C(=O)NCS + amino radical, [NH2]; 3.479
C-O: methoxy radical, C[O] + N[CH]C(=O)NCS; 3.314
C-S: [CH2]NC(=O)C(N)OC + sulfanyl radical, [SH]; 2.964